**Enthalpies of isomers (calculated, isolated molecules, 298.15 K)**

**C13H11FN2O2 (±3 kJ/mol)**

isomer,enthalpy above the lowest of these (kJ/mol)
Nc1ccc(N(C(=O)O)c2ccc(F)cc2)cc1,0
NC(=O)c1ccc(O)c(F)c1Nc1ccccc1,14
O=C(O)[C@@H](Nc1ccncc1)c1ccc(F)cc1,34

**C13H22O (±1 kJ/mol)**

isomer,enthalpy above the lowest of these (kJ/mol)
C1CC[C@@H]2C[C@@H]3OCC[C@@H]3CC[C@H]2C1,0
C1CC[C@@H]2C[C@@H]3OCC[C@H]3CC[C@@H]2C1,12
C1CC[C@@H]2C[C@@H]3OCC[C@@H]3CC[C@@H]2C1,13
C1CC[C@@H]2C[C@H]3OCC[C@@H]3CC[C@@H]2C1,18

**C4H4F2N2 (±1.5 kJ/mol)**

isomer,enthalpy above the lowest of these (kJ/mol)
FC(F)c1cnc[nH]1,0
N#C[C@@H]1N[C@H]1C(F)F,136

**C7H13NOS (±0.8 kJ/mol)**

isomer,enthalpy above the lowest of these (kJ/mol)
C1CC[C@@H]2SCN[C@H]2OC1,0
C1CC[C@@H]2SCN[C@@H]2OC1,4

**C12H17N3OS (±3 kJ/mol)**

isomer,enthalpy above the lowest of these (kJ/mol)
CC(=O)c1nnccc1CS[C@@H]1CCCNC1,0
c1nnc2c(n1)OCC[C@@H]1CCCCSC[C@H]21,27

**C15H15NO (±1.1 kJ/mol)**

isomer,enthalpy above the lowest of these (kJ/mol)
Cc1ccc(C/N=C/Oc2ccccc2)cc1,0
Cc1ccc(C/N=C\Oc2ccccc2)cc1,3

**C14H15FN6O2 (±1.4 kJ/mol)**

isomer,enthalpy above the lowest of these (kJ/mol)
CCOCc1nncc(F)c1/C(=N/OC#Cc1cn[nH]c1)NC,0
CCOCc1nncc(F)c1/C(=N\OC#Cc1cn[nH]c1)NC,12

**C12H24N2 (±1 kJ/mol)**

isomer,enthalpy above the lowest of these (kJ/mol)
C[C@@H]1NC[C@@H]2CC[C@@H](C(C)(C)C)N[C@H]21,0
C[C@@H]1NC[C@@H]2CC[C@@H](C(C)(C)C)N[C@@H]21,5
C[C@@H]1NC[C@@H]2CC[C@H](C(C)(C)C)N[C@@H]21,6
C[C@@H]1NC[C@H]2CC[C@@H](C(C)(C)C)N[C@@H]21,27